## Computed reaction thermochemistry (gas phase, 298.15 K, ±0.03 eV)

| reaction | ΔH (eV) | ΔG (eV) | log10 K |
| --- | --- | --- | --- |
| O=C(C=CO)CF + water, O ⇌ OC=CC(O)(O)CF | 0.203 | 0.684 | -11.6 |
| O=C(C=CO)CF + hydrogen chloride, Cl ⇌ O=C(CF)CC(O)Cl | -0.196 | 0.244 | -4.1 |
| COC(=O)N1CCOC(F)C1 + water, O ⇌ methanol, CO + O=C(O)N1CCOC(F)C1 | 0.174 | 0.128 | -2.2 |
| COC(=O)N1CCOC(F)C1 + chlorine, ClCl ⇌ O=C(OCCl)N1CCOC(F)C1 + hydrogen chloride, Cl | -1.245 | -1.209 | 20.4 |
| O=[N+]([O-])c1ccc(Cc2ccccc2)cc1 + nitric acid, O[N+](=O)[O-] ⇌ O=[N+]([O-])c1ccc(Cc2ccc([N+](=O)[O-])cc2)cc1 + water, O | -1.304 | -1.215 | 20.5 |
| O=[N+]([O-])c1ccc(Cc2ccccc2)cc1 + 3 hydrogen, [H][H] ⇌ Nc1ccc(Cc2ccccc2)cc1 + 2 water, O | -4.701 | -4.569 | 77.2 |